# Computed geometry (isolated molecules, Å, at the energy minimum)

21
C11H7NO2
C -0.1696 0.4195 -1.5364
C 0.9020 -0.2014 -1.9621
H -0.8775 0.7777 -2.2755
H 1.2563 -0.3050 0.6690
H 1.0055 -3.8498 -2.4344
O 0.8627 -2.9106 -2.2638
C 0.0162 0.4683 2.2297
C -1.1637 1.1526 2.5391
N -1.7846 1.6103 5.0137
C -1.5072 1.4043 3.9082
H 0.6625 0.1322 3.0271
O 2.9845 -2.8814 -2.9958
H -2.9177 2.1154 1.7632
H 2.8871 -0.3051 -2.6142
C -2.0072 1.5889 1.5183
C -0.4920 0.6617 -0.1241
C 0.3455 0.2263 0.9084
C 2.0156 -2.2957 -2.5866
H -2.3213 1.6804 -0.5965
C 1.9709 -0.8310 -2.3836
C -1.6678 1.3424 0.1962

Structure: N#Cc1ccc(C=C=CC(=O)O)cc1

27
C15H10N2
C 1.3575 -0.5731 -1.7101
C -0.5715 2.0426 5.0546
C -0.2797 1.9322 3.6553
H 0.1996 -0.1587 3.7675
C 0.3958 0.5965 1.7701
H -0.1958 3.7997 0.8345
H 0.4316 2.5264 -1.0935
C 0.0417 -3.6548 -3.3929
C 0.9324 -2.7158 -2.8856
H 0.4134 -4.5469 -3.8801
H 1.9986 -2.8740 -2.9761
N -0.8068 2.1300 6.1855
C -1.7551 -2.4367 -2.7190
H -2.8326 -2.3526 -2.6644
C 0.5716 1.6229 -0.5091
C 0.4336 -1.5751 -2.2623
C 0.1162 0.7019 3.1203
C 0.2871 1.7106 0.9307
C -0.3917 3.0497 2.8290
C -0.9532 -1.4422 -2.1823
H 2.4188 -0.7788 -1.8030
H 0.7000 -0.3546 1.3544
C 0.9772 0.5346 -1.1194
C -0.1091 2.9332 1.4759
H -0.6976 3.9970 3.2477
N -1.2844 -3.5357 -3.3205
H -1.3976 -0.5783 -1.7072

Structure: N#Cc1ccc(C=C=Cc2ccncc2)cc1

15
C5H4F3NO2
N 0.1818 0.3006 -2.2322
C -0.3023 1.2521 1.9823
F -0.3315 2.2011 2.8945
O 0.8707 0.5949 2.1203
C 0.3565 -0.9231 0.3206
H 0.4619 0.8696 -1.4552
H 2.1690 -0.7716 1.3699
H 0.0668 0.7290 -3.1320
H -1.0177 -2.2891 -0.4605
C -0.4447 -0.8851 -2.0265
F -0.4198 1.8202 0.7782
F -1.3548 0.4614 2.1539
O -1.0064 -1.5109 -2.9033
C -0.3895 -1.4248 -0.6305
C 1.1601 -0.4243 1.2204

Structure: NC(=O)C=C=COC(F)(F)F

24
C11H8F3NO
H -1.2568 4.6901 0.5735
C 0.5046 2.5029 2.3767
H 0.7064 2.3280 3.4251
H 2.4509 1.2824 0.0365
C -0.3944 3.6665 2.1014
F -2.3769 -3.5509 -1.7900
C -1.0292 -1.7221 -0.1861
H -1.9937 -2.0502 0.1728
C 1.0153 1.7433 1.4417
C 1.4921 1.0086 0.4636
H 1.3210 -2.5343 -2.4923
F -0.7334 -4.7376 -1.0736
C 0.8378 -1.9970 -1.6898
H -0.9098 -0.0673 1.1673
C 0.8246 -0.1757 -0.0971
O -0.8298 4.3425 3.0126
H -0.2696 3.3550 0.0655
C -0.3992 -2.4148 -1.2180
H 2.4063 -0.5506 -1.4981
C -0.4206 -0.6094 0.3692
C -1.0428 -3.6441 -1.7859
N -0.6934 3.8920 0.7980
C 1.4441 -0.8799 -1.1295
F -0.6537 -3.8774 -3.0433

Structure: NC(=O)C=C=Cc1ccc(C(F)(F)F)cc1

20
C9H8N2O
H 2.4465 -0.3600 -0.7900
H -0.8891 -1.3857 0.1405
C 2.9688 -1.4545 0.8801
H 0.5938 2.0711 0.8417
N -3.3396 0.3261 -1.4169
N 3.0921 -1.0184 -0.3978
H -3.4653 2.3680 -1.6007
H -1.3690 2.8488 -0.3747
C 1.0775 0.1025 1.2286
H -3.0040 -1.6789 -1.1081
C 1.8684 -0.8355 1.6825
C -0.9444 0.7671 -0.0098
C 0.3051 1.0329 0.7175
O 3.6960 -2.2950 1.3718
H 3.7940 -1.4396 -0.9762
C -1.6935 1.8266 -0.5150
C -1.4268 -0.5236 -0.2297
C -2.6127 -0.6859 -0.9290
C -2.8706 1.5558 -1.2032
H 1.7727 -1.2217 2.6885

Structure: NC(=O)C=C=Cc1ccncc1

11
C3H4N2O2
O -1.2081 -1.1887 -1.7093
H -0.3925 -0.2019 3.0840
C 0.5155 -0.2107 1.2818
C 0.4421 0.3856 -1.2621
H 1.2111 -0.9794 1.5940
N -0.1947 0.3997 2.3036
C 0.4716 0.1055 0.0090
H 1.0237 1.1232 -1.7915
O -0.3992 -0.0140 -3.3478
N -0.4656 -0.3388 -2.1691
H -1.0039 0.9194 2.0074

Structure: NC=C=C[N+](=O)[O-]